**Reaction energies, calculated (isolated molecules, 298.15 K, machine-learned potential, ±0.8 kcal/mol)**

reaction: reaction enthalpy (kcal/mol)
NN1CCC(c2ccccc2)C1 + ClCl ⇌ NN1CCC(c2ccccc2)C1Cl + Cl: -35.0